## Enthalpies of homolysis of O=C(O)c1c[nH]c(F)n1 (computed, gas phase, 298.15 K, from a machine-learned potential, ±2 kJ/mol)

| bond | radicals formed | enthalpy of homolysis (kJ/mol) |
| --- | --- | --- |
| C-F | O=C(O)c1c[nH][c]n1 + fluorine atom, [F] | 541.3 |
| C-H | O=C(O)c1[c][nH]c(F)n1 + hydrogen atom, [H] | 514.8 |
| C-C | O=[C]O + Fc1n[c]c[nH]1 | 472.2 |
| O-H | [O]C(=O)c1c[nH]c(F)n1 + hydrogen atom, [H] | 465.6 |
| C-O | O=[C]c1c[nH]c(F)n1 + hydroxyl radical, [OH] | 462.0 |
| N-H | O=C(O)C1=C[N]C(F)=N1 + hydrogen atom, [H] | 390.8 |